Bond dissociation enthalpies of CSC1C=CCCC1c1ccc([N+](=O)[O-])cc1 (computed, gas phase, 298.15 K, from a machine-learned potential, ±0.6 kcal/mol)

bond: radicals formed | bond dissociation enthalpy (kcal/mol)
- C-S: C[S] + O=[N+]([O-])c1ccc(C2[CH]C=CCC2)cc1 | 58.0
- C-S: methyl radical, [CH3] + O=[N+]([O-])c1ccc(C2CCC=CC2[S])cc1 | 73.7
- C-N: CSC1C=CCCC1c1cc[c]cc1 + O=[N+][O-] | 74.2
- C-H: CS[C]1C=CCCC1c1ccc([N+](=O)[O-])cc1 + hydrogen atom, [H] | 79.5
- C-H: CSC1C=C[CH]CC1c1ccc([N+](=O)[O-])cc1 + hydrogen atom, [H] | 84.2
- C-H: CSC1C=CCC[C]1c1ccc([N+](=O)[O-])cc1 + hydrogen atom, [H] | 86.1
- C-H: [CH2]SC1C=CCCC1c1ccc([N+](=O)[O-])cc1 + hydrogen atom, [H] | 93.7
- C-H: CSC1C=CC[CH]C1c1ccc([N+](=O)[O-])cc1 + hydrogen atom, [H] | 99.3
- C-C: CSC1[CH]CCC=C1 + O=[N+]([O-])c1cc[c]cc1 | 102.3
- C-H: CSC1C=[C]CCC1c1ccc([N+](=O)[O-])cc1 + hydrogen atom, [H] | 109.9
- C-H: CSC1[C]=CCCC1c1ccc([N+](=O)[O-])cc1 + hydrogen atom, [H] | 110.7
- C-H: CSC1C=CCCC1c1[c]cc([N+](=O)[O-])cc1 + hydrogen atom, [H] | 113.2
- C-H: CSC1C=CCCC1c1c[c]c([N+](=O)[O-])cc1 + hydrogen atom, [H] | 115.4